**Computed geometry (isolated molecules, Å, at the energy minimum)**

20
C6H11NOS
H 1.7201 -0.0917 -0.4003
H -2.2940 2.7103 0.9837
C -1.3995 2.2597 1.4161
C -1.1850 0.8753 0.8348
C 0.8615 -0.6490 -0.0364
H -1.5297 2.2228 2.4965
C -0.9515 0.8613 -0.6695
N 2.1854 -2.7044 -0.4410
H -1.8868 1.0208 -1.2082
H 0.0249 -0.5502 -2.0305
H -2.0385 0.2393 1.0746
C 1.2392 -2.0822 0.1472
S 0.3096 0.0883 1.5449
H -0.5443 2.8978 1.1975
H -0.2656 1.6701 -0.9330
H -1.0431 -1.2807 -0.8289
C -0.3198 -0.4801 -0.9996
H 3.5715 -2.4503 -1.6523
H 0.6581 -2.6929 0.8274
O 2.8872 -1.8643 -1.3230

Structure: C[C@H]1CC[C@H](/C=N\O)S1

20
C6H11NOS
H -0.8859 0.7859 -2.0418
C 0.1893 0.6250 -1.9981
H 0.6059 -1.9787 -0.6882
H -2.0434 0.0289 1.3080
C 0.8087 0.1749 -0.7241
H 0.6092 0.4816 2.7612
N 0.9296 0.8255 -3.0145
H -1.7376 1.3201 2.4622
C 0.1897 -1.1106 -0.1775
H 0.8213 1.3662 -4.7928
C -1.4499 0.3097 2.1774
H 1.8802 0.0568 -0.8760
H 1.5368 -1.2681 1.4861
O 0.1588 1.2357 -4.1112
C 0.4682 -1.1262 1.3183
S 0.5291 1.4359 0.5783
C 0.0371 0.2335 1.8681
H -0.0639 -1.9321 1.8258
H -0.8865 -1.1000 -0.3613
H -1.6968 -0.3640 3.0002

Structure: C[C@H]1CC[C@@H](/C=N/O)S1

30
C10H14N2O4
H 1.5165 4.2295 -1.5986
C 0.3147 -0.8367 -1.6048
H 1.3340 -0.5051 -1.4146
H -2.0087 -1.1942 0.9793
C -0.9465 1.3285 -0.2489
C -0.3850 0.1489 0.5622
H 2.3204 3.5580 -0.1651
H -1.0948 -2.8694 -2.4173
N 2.0902 0.4207 1.3154
H -1.9824 1.5887 -0.0867
H 0.1468 -1.0688 2.9163
O 1.0144 2.2697 -1.1271
H 0.1724 -0.9166 -2.6840
C -0.9533 -1.1032 1.2292
C -0.0755 2.5312 -0.3955
H -2.1025 -0.4974 3.8648
C 1.9683 3.3396 -1.1697
H 0.8568 -2.9084 -1.2049
H -0.5455 -3.2036 0.8532
H -1.6707 -0.4888 -0.9914
C 1.0032 0.3248 0.9263
C -0.7094 0.0065 -0.9070
O -0.3297 3.6023 0.0891
C -0.1170 -2.2411 0.5800
N -0.8279 -1.2211 2.6658
H 2.7801 2.9791 -1.7899
C 0.0371 -2.2283 -0.9579
O -1.1868 -2.7571 -1.4690
O -1.5039 -0.0896 3.2359
H 0.8847 -2.1979 1.0148

Structure: COC(=O)[C@H]1[C@H]2C[C@H](O)C[C@@H](NO)[C@]12C#N

30
C10H14N2O4
C 0.5220 -2.3872 0.8082
H 1.5836 0.4940 -0.7939
C 1.0965 -1.0392 0.5207
H -1.6309 -3.8399 1.1524
H -2.2384 1.7921 -2.1598
H 2.1161 -0.9446 0.8653
O 0.8555 -3.0686 1.7420
H -0.3390 3.3290 -0.3299
O 2.3175 1.8845 2.1200
H -1.2425 -0.3850 -1.4957
C -0.2812 0.0796 -1.7148
C -0.5150 2.2561 -0.2302
H -0.0870 2.0005 1.8950
O -0.4016 -2.7327 -0.0936
H 3.1217 1.4060 1.9077
N 1.7179 2.1083 0.8340
C -1.1008 -3.9477 0.2099
C 0.1758 0.1758 0.7236
H -1.7972 -4.0920 -0.6072
C -0.3717 1.6306 -1.6539
C -1.1965 -0.2043 0.9783
C 0.7324 -0.1606 -0.6350
H -0.4022 -4.7766 0.2777
N -2.2998 -0.4573 1.2236
H -1.5604 2.1488 0.0671
H 0.5478 2.0133 -2.0993
O -1.4012 2.1354 -2.4829
H 1.7113 3.1195 0.7463
C 0.3351 1.6799 0.9386
H 0.0321 -0.2177 -2.7142

Structure: COC(=O)[C@H]1[C@H]2C[C@@H](O)C[C@H](NO)[C@]12C#N